# Computed conformers (isolated molecules, atoms numbered as in the SMILES, hydrogens last, from a machine-learned potential, ±0.1 kcal/mol)

## N#C[C@@]12CCC[C@H]1C[C@@](F)(/N=C/c1ccccc1C(F)F)C2

conformer: shape | ΔE (kcal/mol)
1: C8-C9-N11-C12 -120°; N11-C12-C13-C14 -161°; C17-C18-C19-F20 2° | 0.00
2: C8-C9-N11-C12 -117°; N11-C12-C13-C14 162°; C17-C18-C19-F20 114° | 0.12
3: C8-C9-N11-C12 -120°; N11-C12-C13-C14 -1°; C17-C18-C19-F20 -6° | 1.14
4: C8-C9-N11-C12 -120°; N11-C12-C13-C14 -1°; C17-C18-C19-F20 112° | 1.17

## NCc1coc([N+](=O)[O-])n1

1: H11-N1-C2-C3 -58°; N1-C2-C3-C4 121°; O5-C6-N7-O8 -178° | 0.00
2: H11-N1-C2-C3 58°; N1-C2-C3-C4 117°; O5-C6-N7-O8 -1° | 0.58
3: H11-N1-C2-C3 -71°; N1-C2-C3-C4 59°; O5-C6-N7-O8 -1° | 3.38

## C=CC[C@@H]1CC[C@@H](CCO)C1=O

1: C1-C2-C3-C4 118°; C2-C3-C4-C5 -65°; C6-C7-C8-C9 50°; C7-C8-C9-O10 48°; C8-C9-O10-H28 53° | 0.00
2: C1-C2-C3-C4 121°; C2-C3-C4-C5 -168°; C6-C7-C8-C9 50°; C7-C8-C9-O10 47°; C8-C9-O10-H28 55° | 1.03
3: C1-C2-C3-C4 118°; C2-C3-C4-C5 -68°; C6-C7-C8-C9 166°; C7-C8-C9-O10 46°; C8-C9-O10-H28 -79°; hydrogen bond O10-H···O12 2.10 Å | 1.14
4: C1-C2-C3-C4 119°; C2-C3-C4-C5 -68°; C6-C7-C8-C9 53°; C7-C8-C9-O10 55°; C8-C9-O10-H28 54° | 1.79
5: C1-C2-C3-C4 101°; C2-C3-C4-C5 55°; C6-C7-C8-C9 -65°; C7-C8-C9-O10 -57°; C8-C9-O10-H28 -64° | 2.03

## c1cc([C@@H]2CC[C@H](C3CCC3)C2)ccn1

1: C2-C3-C4-C5 53°; C6-C7-C8-C9 174° | 0.00
2: C2-C3-C4-C5 58°; C6-C7-C8-C9 176° | 0.01
3: C2-C3-C4-C5 57°; C6-C7-C8-C9 174° | 0.03
4: C2-C3-C4-C5 63°; C6-C7-C8-C9 175° | 0.14
5: C2-C3-C4-C5 169°; C6-C7-C8-C9 176° | 0.65

## C[Si](C)(C)[C@H]1C[C@@H](/C(=N/O)NS(=O)(=O)c2ccccc2)C1

1: C1-Si2-C5-C6 -168°; C6-C7-C8-N9 7°; C8-N9-O10-H35 176°; C7-C8-N11-S12 -35°; C8-N11-S12-O13 -173° | 0.00
2: C1-Si2-C5-C6 65°; C6-C7-C8-N9 -1°; C8-N9-O10-H35 -179°; C7-C8-N11-S12 35°; C8-N11-S12-O13 -56° | 0.08
3: C1-Si2-C5-C6 -168°; C6-C7-C8-N9 106°; C8-N9-O10-H35 178°; C7-C8-N11-S12 -35°; C8-N11-S12-O13 57° | 0.09
4: C1-Si2-C5-C6 72°; C6-C7-C8-N9 106°; C8-N9-O10-H35 179°; C7-C8-N11-S12 -34°; C8-N11-S12-O13 -172° | 0.10

## C[Si](C)(C)[C@H]1C[C@H](/C(=N\O)NS(=O)(=O)c2ccccc2)C1

1: C1-Si2-C5-C6 -172°; C6-C7-C8-N9 -55°; C8-N9-O10-H35 178°; C7-C8-N11-S12 40°; C8-N11-S12-O13 155° | 0.00
2: C1-Si2-C5-C6 -172°; C6-C7-C8-N9 -54°; C8-N9-O10-H35 -179°; C7-C8-N11-S12 52°; C8-N11-S12-O13 150° | 0.20
3: C1-Si2-C5-C6 -50°; C6-C7-C8-N9 -172°; C8-N9-O10-H35 179°; C7-C8-N11-S12 177°; C8-N11-S12-O13 -173° | 0.96
4: C1-Si2-C5-C6 -51°; C6-C7-C8-N9 52°; C8-N9-O10-H35 177°; C7-C8-N11-S12 177°; C8-N11-S12-O13 -176° | 1.17
5: C1-Si2-C5-C6 -51°; C6-C7-C8-N9 113°; C8-N9-O10-H35 175°; C7-C8-N11-S12 169°; C8-N11-S12-O13 -171° | 1.35